# Computed conformers (isolated molecules, atoms numbered as in the SMILES, hydrogens last, ±0.4 kJ/mol)

## C[C@H](CC[N+](=O)[O-])S(C)(=O)=O

conformer,shape,energy above the lowest (kJ/mol)
1,C1-C2-C3-C4 153°; C2-C3-C4-N5 -68°; C3-C4-N5-O6 -81°; C1-C2-S8-C9 -70°,0.00
2,C1-C2-C3-C4 63°; C2-C3-C4-N5 58°; C3-C4-N5-O6 -123°; C1-C2-S8-C9 -167°,1.94
3,C1-C2-C3-C4 59°; C2-C3-C4-N5 59°; C3-C4-N5-O6 -99°; C1-C2-S8-C9 -65°,2.49
4,C1-C2-C3-C4 173°; C2-C3-C4-N5 -61°; C3-C4-N5-O6 -60°; C1-C2-S8-C9 -139°,3.56
5,C1-C2-C3-C4 66°; C2-C3-C4-N5 -75°; C3-C4-N5-O6 -47°; C1-C2-S8-C9 59°,5.13

## C[C@H](CN)CCC(C)(C)C

conformer,shape,energy above the lowest (kJ/mol)
1,C1-C2-C3-N4 172°; C2-C3-N4-H17 174°; C1-C2-C5-C6 -69°; C2-C5-C6-C7 -177°; C5-C6-C7-C8 179°,0.00
2,C1-C2-C3-N4 64°; C2-C3-N4-H17 69°; C1-C2-C5-C6 -63°; C2-C5-C6-C7 -175°; C5-C6-C7-C8 -60°,0.36
3,C1-C2-C3-N4 -67°; C2-C3-N4-H17 70°; C1-C2-C5-C6 -177°; C2-C5-C6-C7 174°; C5-C6-C7-C8 178°,0.49
4,C1-C2-C3-N4 63°; C2-C3-N4-H17 -60°; C1-C2-C5-C6 -167°; C2-C5-C6-C7 178°; C5-C6-C7-C8 -60°,1.81
5,C1-C2-C3-N4 177°; C2-C3-N4-H17 70°; C1-C2-C5-C6 66°; C2-C5-C6-C7 -179°; C5-C6-C7-C8 61°,2.00

## C[C@H](CN)CCC(N)=O

conformer,shape,energy above the lowest (kJ/mol)
1,C1-C2-C3-N4 -64°; C2-C3-N4-H16 64°; C1-C2-C5-C6 -170°; C2-C5-C6-C7 -86°; C5-C6-C7-N8 -12°; hydrogen bond N8-H···N4 2.06 Å,0.00
2,C1-C2-C3-N4 -62°; C2-C3-N4-H16 -65°; C1-C2-C5-C6 -174°; C2-C5-C6-C7 -84°; C5-C6-C7-N8 150°; hydrogen bond N4-H···O9 2.19 Å,1.07
3,C1-C2-C3-N4 -177°; C2-C3-N4-H16 -174°; C1-C2-C5-C6 64°; C2-C5-C6-C7 130°; C5-C6-C7-N8 -55°; hydrogen bond N8-H···N4 2.09 Å,1.15
4,C1-C2-C3-N4 -70°; C2-C3-N4-H16 -178°; C1-C2-C5-C6 175°; C2-C5-C6-C7 60°; C5-C6-C7-N8 -151°,4.68
5,C1-C2-C3-N4 174°; C2-C3-N4-H16 74°; C1-C2-C5-C6 -62°; C2-C5-C6-C7 -176°; C5-C6-C7-N8 176°,8.10

## C[C@H](CN)CCCc1ccccc1

conformer,shape,energy above the lowest (kJ/mol)
1,C1-C2-C3-N4 173°; C2-C3-N4-H20 -52°; C1-C2-C5-C6 -63°; C2-C5-C6-C7 -59°; C5-C6-C7-C8 -55°,0.00
2,C1-C2-C3-N4 172°; C2-C3-N4-H20 172°; C1-C2-C5-C6 -65°; C2-C5-C6-C7 -175°; C5-C6-C7-C8 -178°,1.17
3,C1-C2-C3-N4 65°; C2-C3-N4-H20 70°; C1-C2-C5-C6 -61°; C2-C5-C6-C7 -175°; C5-C6-C7-C8 -63°,1.20
4,C1-C2-C3-N4 60°; C2-C3-N4-H20 -71°; C1-C2-C5-C6 -179°; C2-C5-C6-C7 59°; C5-C6-C7-C8 60°,1.33
5,C1-C2-C3-N4 62°; C2-C3-N4-H20 -73°; C1-C2-C5-C6 -63°; C2-C5-C6-C7 -174°; C5-C6-C7-C8 -180°,1.95

## C[C@H](CN)CCF

conformer,shape,energy above the lowest (kJ/mol)
1,C1-C2-C3-N4 178°; C2-C3-N4-H14 -163°; C1-C2-C5-C6 67°; C2-C5-C6-F7 74°,0.00
2,C1-C2-C3-N4 63°; C2-C3-N4-H14 56°; C1-C2-C5-C6 -63°; C2-C5-C6-F7 -59°,0.29
3,C1-C2-C3-N4 64°; C2-C3-N4-H14 -171°; C1-C2-C5-C6 -60°; C2-C5-C6-F7 -175°,1.87
4,C1-C2-C3-N4 60°; C2-C3-N4-H14 59°; C1-C2-C5-C6 -174°; C2-C5-C6-F7 58°,2.00
5,C1-C2-C3-N4 -69°; C2-C3-N4-H14 70°; C1-C2-C5-C6 179°; C2-C5-C6-F7 172°,2.28

## C[C@H](CN)CCN(C)C

conformer,shape,energy above the lowest (kJ/mol)
1,C1-C2-C3-N4 -67°; C2-C3-N4-H16 71°; C1-C2-C5-C6 178°; C2-C5-C6-N7 51°; C5-C6-N7-C8 -173°,0.00
2,C1-C2-C3-N4 62°; C2-C3-N4-H16 55°; C1-C2-C5-C6 -58°; C2-C5-C6-N7 -51°; C5-C6-N7-C8 173°,1.22
3,C1-C2-C3-N4 64°; C2-C3-N4-H16 67°; C1-C2-C5-C6 -57°; C2-C5-C6-N7 -52°; C5-C6-N7-C8 173°,1.53
4,C1-C2-C3-N4 -62°; C2-C3-N4-H16 -169°; C1-C2-C5-C6 -158°; C2-C5-C6-N7 -65°; C5-C6-N7-C8 -65°,3.05
5,C1-C2-C3-N4 63°; C2-C3-N4-H16 -62°; C1-C2-C5-C6 -61°; C2-C5-C6-N7 -164°; C5-C6-N7-C8 -65°,5.00